**Conformers, computed (gas phase, atoms numbered as in the SMILES, hydrogens last, machine-learned potential, ±0.1 kcal/mol)**

**O=N[C@@H](CO)C[C@H]1CO1**

conformer: shape, ΔE (kcal/mol)
1: O1-N2-C3-C4 93°; N2-C3-C4-O5 170°; C3-C4-O5-H13 -81°; N2-C3-C6-C7 -67°; C3-C6-C7-C8 -147°; hydrogen bond O5-H···O9 2.01 Å, 0.00
2: O1-N2-C3-C4 -9°; N2-C3-C4-O5 74°; C3-C4-O5-H13 -73°; N2-C3-C6-C7 175°; C3-C6-C7-C8 -133°, 0.86
3: O1-N2-C3-C4 145°; N2-C3-C4-O5 69°; C3-C4-O5-H13 -64°; N2-C3-C6-C7 -172°; C3-C6-C7-C8 -133°, 1.62
4: O1-N2-C3-C4 68°; N2-C3-C4-O5 54°; C3-C4-O5-H13 78°; N2-C3-C6-C7 -67°; C3-C6-C7-C8 -150°; hydrogen bond O5-H···O9 1.94 Å, 2.12
5: O1-N2-C3-C4 128°; N2-C3-C4-O5 -69°; C3-C4-O5-H13 170°; N2-C3-C6-C7 -66°; C3-C6-C7-C8 -148°, 2.72

**O=N[C@@H](CO)CCC(=O)O**

1: O1-N2-C3-C4 -9°; N2-C3-C4-O5 74°; C3-C4-O5-H14 -73°; N2-C3-C6-C7 -177°; C3-C6-C7-C8 -62°, 0.00
2: O1-N2-C3-C4 143°; N2-C3-C4-O5 64°; C3-C4-O5-H14 -62°; N2-C3-C6-C7 72°; C3-C6-C7-C8 70°, 0.35
3: O1-N2-C3-C4 63°; N2-C3-C4-O5 66°; C3-C4-O5-H14 79°; N2-C3-C6-C7 169°; C3-C6-C7-C8 83°; hydrogen bond O5-H···O9 1.96 Å, 0.52
4: O1-N2-C3-C4 143°; N2-C3-C4-O5 -62°; C3-C4-O5-H14 72°; N2-C3-C6-C7 74°; C3-C6-C7-C8 70°, 0.60
5: O1-N2-C3-C4 133°; N2-C3-C4-O5 -64°; C3-C4-O5-H14 75°; N2-C3-C6-C7 69°; C3-C6-C7-C8 177°, 1.18

**O=N[C@@H](CO)Cc1cccs1**

1: O1-N2-C3-C4 0°; N2-C3-C4-O5 -67°; C3-C4-O5-H15 73°; N2-C3-C6-C7 168°; C3-C6-C7-C8 107°; hydrogen bond O5-H···O1 2.27 Å, 0.00
2: O1-N2-C3-C4 5°; N2-C3-C4-O5 -71°; C3-C4-O5-H15 75°; N2-C3-C6-C7 -71°; C3-C6-C7-C8 77°; hydrogen bond O5-H···O1 2.28 Å, 0.09
3: O1-N2-C3-C4 -128°; N2-C3-C4-O5 72°; C3-C4-O5-H15 -170°; N2-C3-C6-C7 178°; C3-C6-C7-C8 99°, 0.09
4: O1-N2-C3-C4 133°; N2-C3-C4-O5 64°; C3-C4-O5-H15 -61°; N2-C3-C6-C7 69°; C3-C6-C7-C8 -98°, 0.63
5: O1-N2-C3-C4 135°; N2-C3-C4-O5 -67°; C3-C4-O5-H15 176°; N2-C3-C6-C7 -176°; C3-C6-C7-C8 113°, 1.03

**O=N[C@@H](CO)c1cccs1**

1: O1-N2-C3-C4 -7°; N2-C3-C4-O5 -65°; C3-C4-O5-H14 76°; N2-C3-C6-C7 -65°; hydrogen bond O5-H···O1 2.29 Å, 0.00
2: O1-N2-C3-C4 -7°; N2-C3-C4-O5 69°; C3-C4-O5-H14 -73°; N2-C3-C6-C7 92°; hydrogen bond O5-H···O1 2.22 Å, 0.43
3: O1-N2-C3-C4 139°; N2-C3-C4-O5 -62°; C3-C4-O5-H14 75°; N2-C3-C6-C7 -70°, 0.44
4: O1-N2-C3-C4 114°; N2-C3-C4-O5 180°; C3-C4-O5-H14 -60°; N2-C3-C6-C7 120°, 0.48
5: O1-N2-C3-C4 119°; N2-C3-C4-O5 -62°; C3-C4-O5-H14 -67°; N2-C3-C6-C7 -61°, 1.12

**O=N[C@@H](COC(F)(F)F)B(O)O**

1: O1-N2-C3-C4 167°; N2-C3-C4-O5 -71°; C3-C4-O5-C6 174°; C4-O5-C6-F7 -63°; N2-C3-B10-O11 -137°; hydrogen bond O12-H···O1 2.12 Å, 0.00
2: O1-N2-C3-C4 125°; N2-C3-C4-O5 74°; C3-C4-O5-C6 180°; C4-O5-C6-F7 -179°; N2-C3-B10-O11 166°, 2.26
3: O1-N2-C3-C4 -34°; N2-C3-C4-O5 -66°; C3-C4-O5-C6 175°; C4-O5-C6-F7 178°; N2-C3-B10-O11 -24°, 2.63
4: O1-N2-C3-C4 168°; N2-C3-C4-O5 -179°; C3-C4-O5-C6 171°; C4-O5-C6-F7 57°; N2-C3-B10-O11 -144°; hydrogen bond O11-H···O5 2.03 Å; hydrogen bond O12-H···O1 2.07 Å, 3.25
5: O1-N2-C3-C4 127°; N2-C3-C4-O5 76°; C3-C4-O5-C6 -179°; C4-O5-C6-F7 -60°; N2-C3-B10-O11 162°, 5.90

**O=N[C@@H](COC(F)(F)F)C(=O)O**

1: O1-N2-C3-C4 126°; N2-C3-C4-O5 -68°; C3-C4-O5-C6 178°; C4-O5-C6-F7 -180°; N2-C3-C10-O11 -119°, 0.00
2: O1-N2-C3-C4 121°; N2-C3-C4-O5 -65°; C3-C4-O5-C6 -100°; C4-O5-C6-F7 177°; N2-C3-C10-O11 -119°, 0.51
3: O1-N2-C3-C4 129°; N2-C3-C4-O5 -70°; C3-C4-O5-C6 174°; C4-O5-C6-F7 -62°; N2-C3-C10-O11 99°, 1.27
4: O1-N2-C3-C4 -7°; N2-C3-C4-O5 -75°; C3-C4-O5-C6 170°; C4-O5-C6-F7 178°; N2-C3-C10-O11 97°, 1.36
5: O1-N2-C3-C4 4°; N2-C3-C4-O5 180°; C3-C4-O5-C6 -174°; C4-O5-C6-F7 -59°; N2-C3-C10-O11 102°, 1.41